## Enthalpies of isomers of C4H6F2O2 (calculated, isolated molecules, 298.15 K, from a machine-learned potential, ±0.8 kJ/mol)

isomer: ΔH relative to the lowest isomer listed (kJ/mol)
- O/C=C\[C@@H](O)C(F)F: 0
- O/C=C/[C@@H](O)C(F)F: 11